Computed bond dissociation enthalpies (gas phase, 298.15 K, ±2 kJ/mol):

**CC(=O)OC(CS)c1ccccc1**

bond: radicals formed | bond dissociation enthalpy (kJ/mol)
C-H: CC(=O)OC(CS)c1[c]cccc1 + [H] (hydrogen atom) | 473
C-H: CC(=O)OC(CS)c1cc[c]cc1 + [H] (hydrogen atom) | 473
C-H: CC(=O)OC(CS)c1c[c]ccc1 + [H] (hydrogen atom) | 472
C-O: C[C]=O (acetyl radical) + [O]C(CS)c1ccccc1 | 421
C-C: CC(=O)O[CH]CS + [c]1ccccc1 (phenyl radical) | 421
C-H: [CH2]C(=O)OC(CS)c1ccccc1 + [H] (hydrogen atom) | 412
C-H: CC(=O)OC([CH]S)c1ccccc1 + [H] (hydrogen atom) | 394
C-C: [CH3] (methyl radical) + O=[C]OC(CS)c1ccccc1 | 393
C-H: CC(=O)O[C](CS)c1ccccc1 + [H] (hydrogen atom) | 371
S-H: CC(=O)OC(C[S])c1ccccc1 + [H] (hydrogen atom) | 367
C-O: CC([O])=O + SC[CH]c1ccccc1 | 323
C-S: [CH2]C(OC(C)=O)c1ccccc1 + [SH] (sulfanyl radical) | 319
C-C: CC(=O)O[CH]c1ccccc1 + [CH2]S | 300

**O=[N+]([O-])c1ccc2cccc(Cl)c2c1**

C-H: O=[N+]([O-])c1[c]c2c(Cl)cccc2cc1 + [H] (hydrogen atom) | 487
C-H: O=[N+]([O-])c1[c]cc2cccc(Cl)c2c1 + [H] (hydrogen atom) | 485
C-H: O=[N+]([O-])c1ccc2cc[c]c(Cl)c2c1 + [H] (hydrogen atom) | 480
C-H: O=[N+]([O-])c1ccc2[c]ccc(Cl)c2c1 + [H] (hydrogen atom) | 477
C-H: O=[N+]([O-])c1c[c]c2cccc(Cl)c2c1 + [H] (hydrogen atom) | 477
C-H: O=[N+]([O-])c1ccc2c[c]cc(Cl)c2c1 + [H] (hydrogen atom) | 474
C-Cl: O=[N+]([O-])c1ccc2ccc[c]c2c1 + [Cl] (chlorine atom) | 405
C-N: O=[N+][O-] + Clc1cccc2cc[c]cc12 | 306

**C#Cc1cc(CO)no1**

C-C: [C]#C + OCc1c[c]on1 | 603
C-H: [C]#Cc1cc(CO)no1 + [H] (hydrogen atom) | 551
C-H: C#Cc1[c]c(CO)no1 + [H] (hydrogen atom) | 512
O-H: C#Cc1cc(C[O])no1 + [H] (hydrogen atom) | 444
C-C: C#Cc1c[c]no1 + [CH2]O | 439
C-O: C#Cc1cc([CH2])no1 + [OH] (hydroxyl radical) | 352
C-H: C#Cc1cc([CH]O)no1 + [H] (hydrogen atom) | 348

**CC(=O)c1ccc2nc(C=O)[nH]c2c1**

C-H: CC(=O)c1c[c]c2nc(C=O)[nH]c2c1 + [H] (hydrogen atom) | 481
C-H: CC(=O)c1[c]c2[nH]c(C=O)nc2cc1 + [H] (hydrogen atom) | 474
C-H: CC(=O)c1[c]cc2nc(C=O)[nH]c2c1 + [H] (hydrogen atom) | 470
N-H: CC(=O)c1ccc2c(c1)[N]C(C=O)=N2 + [H] (hydrogen atom) | 441
C-C: CC(=O)c1ccc2n[c][nH]c2c1 + [CH]=O (formyl radical) | 432
C-C: C[C]=O (acetyl radical) + O=Cc1nc2cc[c]cc2[nH]1 | 412
C-H: [CH2]C(=O)c1ccc2nc(C=O)[nH]c2c1 + [H] (hydrogen atom) | 404
C-H: CC(=O)c1ccc2nc([C]=O)[nH]c2c1 + [H] (hydrogen atom) | 397
C-C: [CH3] (methyl radical) + O=[C]c1ccc2nc(C=O)[nH]c2c1 | 356